# Calculated conformers of CS[C@@H]1N[C@@]2(C(=O)N[C@]34NCO[C@H]3CCO4)NCSC[C@@H]2O1 (gas phase, atoms numbered as in the SMILES, hydrogens last, machine-learned potential, ±0.1 kcal/mol)

| conformer | shape | energy above the lowest (kcal/mol) |
| --- | --- | --- |
| 1 | C1-S2-C3-N4 68°; N4-C5-C6-O7 -97°; C5-C6-N8-C9 -168°; C6-N8-C9-N10 57°; N4 on C5 equatorial; C6 on C5 axial; O22 on C21 equatorial | 0.00 |
| 2 | C1-S2-C3-N4 -61°; N4-C5-C6-O7 93°; C5-C6-N8-C9 170°; C6-N8-C9-N10 61°; N4 on C5 equatorial; C6 on C5 axial; O22 on C21 equatorial; hydrogen bond N8-H···O22 2.11 Å | 3.99 |
| 3 | C1-S2-C3-N4 124°; N4-C5-C6-O7 -94°; C5-C6-N8-C9 -171°; C6-N8-C9-N10 57°; N4 on C5 equatorial; C6 on C5 axial; O22 on C21 equatorial; hydrogen bond N10-H···O7 2.27 Å | 4.04 |
| 4 | C1-S2-C3-N4 -31°; N4-C5-C6-O7 107°; C5-C6-N8-C9 163°; C6-N8-C9-N10 173°; hydrogen bond N8-H···O22 2.29 Å; hydrogen bond N17-H···O7 2.06 Å | 5.35 |
| 5 | C1-S2-C3-N4 72°; N4-C5-C6-O7 -10°; C5-C6-N8-C9 161°; C6-N8-C9-N10 172°; hydrogen bond N4-H···O7 2.10 Å | 7.16 |